**Calculated geometry and vibrations (gas phase, Å, at the energy minimum)**

**CN1CCC[C@](C(N)=O)(C(=O)OCCl)[C@]1(/C=N/O)C(=O)NC(=O)O, C12H17ClN4O7**

41
CN1CCC[C@](C(N)=O)(C(=O)OCCl)[C@]1(/C=N/O)C(=O)NC(=O)O C12H17ClN4O7
C -2.617 1.605 -0.384
N -1.529 0.845 -0.989
C -2.061 -0.324 -1.679
C -0.980 -1.027 -2.468
C 0.127 -1.483 -1.535
C 0.712 -0.286 -0.739
C 1.566 0.493 -1.777
N 2.847 0.062 -1.926
O 1.111 1.394 -2.448
C 1.600 -0.791 0.393
O 1.687 -0.297 1.485
O 2.308 -1.888 0.036
C 3.164 -2.376 1.065
Cl 4.189 -3.601 0.333
C -0.397 0.625 -0.075
C 0.171 2.015 0.154
N 0.365 2.525 1.302
O 0.857 3.824 1.194
C -0.935 -0.126 1.170
O -1.225 -1.318 1.055
N -1.203 0.576 2.295
C -1.776 0.072 3.487
O -1.882 0.782 4.446
O -2.173 -1.188 3.439
H -2.236 2.485 0.128
H -3.209 1.016 0.329
H -3.280 1.938 -1.181
H -2.833 0.047 -2.352
H -2.539 -1.025 -0.980
H -0.590 -0.349 -3.227
H -1.403 -1.895 -2.973
H -0.259 -2.215 -0.832
H 0.938 -1.952 -2.092
H 3.150 -0.818 -1.551
H 3.348 0.453 -2.704
H 2.574 -2.831 1.853
H 3.785 -1.577 1.454
H 0.368 2.578 -0.751
H 0.977 4.084 2.111
H -0.788 1.499 2.374
H -1.928 -1.552 2.557

Harmonic vibrations (cm^-1): 17, 33, 47, 55, 66, 73, 83, 98, 111, 121, 128, 144, 165, 179, 187, 204, 215, 239, 244, 265, 278, 295, 315, 340, 357, 361, 381, 389, 408, 412, 429, 437, 445, 477, 486, 519, 541, 578, 602, 643, 711, 727, 742, 750, 772, 780, 790, 804, 853, 865, 874, 895, 927, 944, 962, 971, 982, 994, 1002, 1020, 1035, 1065, 1088, 1097, 1119, 1121, 1135, 1165, 1174, 1209, 1228, 1245, 1251, 1264, 1272, 1278, 1306, 1310, 1327, 1353, 1370, 1382, 1404, 1425, 1438, 1468, 1488, 1494, 1498, 1503, 1508, 1513, 1522, 1558, 1628, 1688, 1704, 1761, 1797, 1861, 2969, 2972, 3057, 3075, 3078, 3090, 3107, 3110, 3136, 3140, 3174, 3184, 3361, 3466, 3584, 3716, 3830
Zero-point energy: 198.5 kcal/mol
Entropy at 298.15 K (vibrations below 60 cm^-1 counted as 60): 682.5 J/(mol K)
Rotational constants (GHz): 0.275, 0.183, 0.154

**CN1CCC[C@](C(N)=O)(C(=O)OCCl)[C@]1(/C=N\O)C(=O)NC(=O)O, C12H17ClN4O7**

41
CN1CCC[C@](C(N)=O)(C(=O)OCCl)[C@]1(/C=N\O)C(=O)NC(=O)O C12H17ClN4O7
C -1.139 -2.492 0.694
N -0.707 -1.531 -0.318
C -1.812 -1.133 -1.182
C -2.676 -0.053 -0.554
C -1.815 1.172 -0.307
C -0.601 0.860 0.598
C -1.088 0.646 2.049
N -1.675 1.730 2.611
O -0.978 -0.415 2.632
C 0.238 2.140 0.643
O -0.197 3.232 0.399
O 1.476 1.940 1.157
C 2.270 3.093 1.266
Cl 1.938 3.954 2.786
C 0.154 -0.416 0.057
C 1.245 -0.866 1.028
N 1.994 -1.900 1.038
O 1.752 -2.827 0.013
C 0.886 0.056 -1.248
O 1.079 1.221 -1.498
N 1.279 -0.990 -2.042
C 2.026 -0.884 -3.197
O 2.381 0.118 -3.748
O 2.304 -2.134 -3.636
H -1.394 -3.414 0.171
H -0.338 -2.701 1.391
H -2.001 -2.158 1.273
H -1.408 -0.757 -2.128
H -2.386 -2.030 -1.409
H -3.499 0.208 -1.221
H -3.116 -0.415 0.379
H -2.390 1.981 0.136
H -1.429 1.549 -1.255
H -1.916 1.665 3.584
H -1.617 2.638 2.184
H 3.298 2.758 1.298
H 2.073 3.778 0.450
H 1.478 -0.199 1.841
H 2.420 -3.493 0.192
H 1.074 -1.914 -1.683
H 2.819 -2.016 -4.442

Harmonic vibrations (cm^-1): 21, 35, 41, 47, 58, 80, 82, 102, 127, 145, 147, 157, 176, 188, 204, 219, 223, 246, 256, 266, 270, 300, 315, 341, 349, 382, 401, 408, 418, 422, 440, 452, 468, 514, 526, 537, 546, 564, 568, 597, 624, 674, 696, 708, 737, 758, 767, 790, 797, 817, 862, 884, 888, 904, 924, 950, 952, 989, 1002, 1024, 1041, 1060, 1072, 1084, 1098, 1116, 1147, 1162, 1171, 1183, 1198, 1220, 1239, 1246, 1268, 1297, 1299, 1352, 1363, 1367, 1369, 1372, 1377, 1392, 1401, 1405, 1472, 1486, 1486, 1495, 1501, 1509, 1516, 1560, 1634, 1693, 1761, 1765, 1793, 1866, 3013, 3030, 3040, 3065, 3089, 3092, 3096, 3129, 3130, 3186, 3212, 3245, 3551, 3583, 3717, 3805, 3835
Zero-point energy: 198.8 kcal/mol
Entropy at 298.15 K (vibrations below 60 cm^-1 counted as 60): 674.6 J/(mol K)
Rotational constants (GHz): 0.313, 0.189, 0.158